**Enthalpies of isomers of C15H17FO (calculated, isolated molecules, 298.15 K, ±0.3 kcal/mol)**

isomer	relative enthalpy (kcal/mol)
C=C(CO/C=C\c1ccc(F)cc1)C1CCC1	0.0
C=C(CO/C=C/c1ccc(F)cc1)C1CCC1	1.3